Relaxed molecules: calculated positions (Å); atoms in the order of the SMILES, hydrogens last

CC#C/C=C/C=N/CC

atom x y z
C1 2.707 4.453 -0.922
C2 2.185 3.168 -0.473
C3 1.741 2.103 -0.111
C4 1.245 0.847 0.329
C5 -0.009 0.412 0.105
C6 -0.460 -0.884 0.578
N7 -1.646 -1.294 0.358
C8 -1.992 -2.614 0.852
C9 -2.369 -3.518 -0.309
H10 2.028 5.260 -0.648
H11 3.677 4.655 -0.470
H12 2.826 4.463 -2.004
H13 1.933 0.212 0.877
H14 -0.723 1.016 -0.437
H15 0.268 -1.493 1.130
H16 -1.172 -3.056 1.432
H17 -2.850 -2.501 1.517
H18 -1.519 -3.658 -0.976
H19 -2.687 -4.495 0.054
H20 -3.181 -3.076 -0.882

CN(C)C#CCN

atom x y z
C1 -2.006 -0.602 1.188
N2 -1.013 0.424 0.894
C3 -0.515 1.104 2.082
C4 -0.046 0.029 0.032
C5 0.815 -0.313 -0.746
C6 1.820 -0.669 -1.755
N7 1.736 0.046 -3.030
H8 -2.834 -0.144 1.724
H9 -2.375 -1.019 0.256
H10 -1.590 -1.410 1.799
H11 0.169 1.892 1.782
H12 0.008 0.417 2.757
H13 -1.357 1.546 2.611
H14 2.815 -0.502 -1.341
H15 1.753 -1.736 -1.963
H16 0.820 -0.105 -3.433
H17 1.799 1.040 -2.857

C=Cc1cccc(CN)c1

atom x y z
C1 -0.500 -3.114 -1.012
C2 -0.801 -1.961 -1.618
C3 -0.611 -0.610 -1.073
C4 -1.025 0.487 -1.833
C5 -0.861 1.781 -1.357
C6 -0.282 1.995 -0.113
C7 0.136 0.915 0.664
C8 0.742 1.146 2.025
N9 1.860 0.237 2.267
C10 -0.029 -0.378 0.176
H11 -0.681 -4.057 -1.505
H12 -0.072 -3.150 -0.020
H13 -1.231 -1.999 -2.613
H14 -1.470 0.320 -2.806
H15 -1.179 2.622 -1.958
H16 -0.146 3.003 0.257
H17 1.006 2.206 2.110
H18 -0.010 0.946 2.792
H19 2.617 0.444 1.628
H20 2.220 0.365 3.203
H21 0.318 -1.201 0.784

N#C/C=C/C=C/[N+](=O)[O-]

atom x y z
N1 2.026 -1.374 -3.683
C2 1.419 -1.319 -2.697
C3 0.670 -1.265 -1.485
C4 0.486 -0.113 -0.815
C5 -0.273 -0.059 0.413
C6 -0.456 1.082 1.079
N7 -1.221 1.099 2.314
O8 -1.343 2.196 2.846
O9 -1.685 0.051 2.736
H10 0.254 -2.195 -1.126
H11 0.914 0.803 -1.199
H12 -0.705 -0.967 0.812
H13 -0.087 2.056 0.805

C=C(C)C[C@@H](OC)OC(C)=O

atom x y z
C1 1.994 -1.761 -0.564
C2 1.864 -0.522 -0.087
C3 2.329 -0.138 1.287
C4 1.230 0.562 -0.914
C5 -0.130 0.978 -0.393
O6 -0.621 1.980 -1.207
C7 -1.808 2.569 -0.701
O8 -1.020 -0.153 -0.488
C9 -1.361 -0.781 0.656
C10 -2.208 -1.981 0.363
O11 -1.017 -0.426 1.755
H12 2.451 -2.543 0.027
H13 1.651 -2.018 -1.557
H14 1.485 0.154 1.912
H15 3.015 0.709 1.238
H16 2.837 -0.968 1.773
H17 1.099 0.237 -1.945
H18 1.858 1.455 -0.916
H19 -0.107 1.289 0.653
H20 -2.062 3.384 -1.371
H21 -2.625 1.847 -0.682
H22 -1.647 2.959 0.306
H23 -2.993 -1.727 -0.345
H24 -2.631 -2.358 1.288
H25 -1.581 -2.745 -0.093

C=CCC(OC)(OC)c1ccc(OC)cc1

atom x y z
C1 0.776 3.354 2.064
C2 0.772 2.354 1.183
C3 1.569 1.099 1.344
C4 0.726 -0.171 1.187
O5 1.627 -1.221 1.473
C6 1.054 -2.518 1.413
O7 -0.378 -0.197 2.056
C8 -0.060 -0.049 3.430
C9 0.172 -0.291 -0.221
C10 1.057 -0.538 -1.275
C11 0.603 -0.634 -2.577
C12 -0.758 -0.482 -2.855
O13 -1.109 -0.594 -4.164
C14 -2.479 -0.441 -4.473
C15 -1.650 -0.236 -1.818
C16 -1.176 -0.143 -0.508
H17 0.197 4.251 1.899
H18 1.365 3.303 2.970
H19 0.171 2.437 0.285
H20 2.065 1.076 2.314
H21 2.352 1.050 0.584
H22 1.852 -3.212 1.656
H23 0.670 -2.737 0.416
H24 0.243 -2.625 2.135
H25 -0.954 -0.330 3.979
H26 0.763 -0.704 3.717
H27 0.195 0.984 3.669
H28 2.110 -0.671 -1.065
H29 1.281 -0.829 -3.395
H30 -2.839 0.551 -4.193
H31 -2.559 -0.564 -5.548
H32 -3.084 -1.199 -3.975
H33 -2.706 -0.118 -2.005
H34 -1.869 0.045 0.298